**Vibrations, calculated (isolated molecules, harmonic)**

C[C@@H]1NCC[C@@H]1Cc1cccc2ccccc12, C16H19N

Frequencies (harmonic, cm-1): 25, 53, 65, 88, 130, 162, 177, 179, 250, 270, 308, 343, 381, 431, 442, 474, 485, 512, 522, 561, 596, 650, 656, 670, 728, 743, 775, 788, 802, 806, 824, 847, 876, 886, 904, 908, 922, 957, 971, 976, 987, 997, 1026, 1036, 1057, 1060, 1086, 1097, 1114, 1146, 1160, 1169, 1184, 1187, 1214, 1223, 1234, 1249, 1264, 1276, 1292, 1328, 1333, 1347, 1368, 1376, 1385, 1400, 1410, 1417, 1429, 1467, 1474, 1495, 1498, 1500, 1502, 1513, 1531, 1552, 1629, 1640, 1671, 3002, 3032, 3036, 3039, 3053, 3065, 3078, 3082, 3109, 3114, 3121, 3165, 3174, 3178, 3185, 3199, 3199, 3208, 3531
Zero-point energy: 197.3 kcal/mol
Entropy at 298.15 K (vibrations below 60 cm^-1 counted as 60): 500.7 J/(mol K)
Rotational constants (GHz): 0.890, 0.303, 0.247

C[C@@H]1NCC[C@H]1Cc1cccc2ccccc12, C16H19N

Frequencies (harmonic, cm-1): 36, 43, 61, 77, 144, 179, 209, 224, 243, 272, 307, 341, 361, 429, 441, 475, 497, 511, 519, 562, 589, 612, 631, 666, 726, 743, 778, 796, 804, 814, 856, 865, 876, 886, 901, 921, 934, 960, 973, 988, 997, 1011, 1031, 1042, 1051, 1063, 1089, 1099, 1125, 1134, 1158, 1163, 1180, 1186, 1204, 1234, 1241, 1262, 1265, 1284, 1298, 1319, 1334, 1344, 1358, 1375, 1384, 1394, 1410, 1414, 1429, 1467, 1474, 1495, 1497, 1500, 1501, 1504, 1511, 1552, 1629, 1640, 1671, 3008, 3026, 3027, 3037, 3041, 3050, 3073, 3091, 3103, 3113, 3125, 3170, 3174, 3179, 3185, 3199, 3200, 3208, 3477
Zero-point energy: 197.4 kcal/mol
Entropy at 298.15 K (vibrations below 60 cm^-1 counted as 60): 497.9 J/(mol K)
Rotational constants (GHz): 0.878, 0.312, 0.273

COc1ccc(C#CCC(C)(C)C)cc1, C14H18O

Frequencies (harmonic, cm-1): 2, 34, 37, 77, 96, 119, 214, 219, 237, 259, 272, 275, 280, 312, 333, 338, 378, 402, 409, 420, 449, 478, 523, 538, 554, 651, 678, 730, 757, 818, 823, 847, 901, 922, 953, 954, 954, 964, 978, 1004, 1033, 1056, 1065, 1083, 1125, 1183, 1193, 1195, 1213, 1241, 1280, 1282, 1289, 1322, 1326, 1333, 1354, 1402, 1403, 1429, 1445, 1473, 1480, 1485, 1492, 1493, 1507, 1512, 1512, 1518, 1524, 1552, 1615, 1660, 2295, 3022, 3022, 3023, 3024, 3030, 3065, 3091, 3097, 3100, 3100, 3106, 3111, 3115, 3159, 3194, 3196, 3210, 3222
Zero-point energy: 177.9 kcal/mol
Entropy at 298.15 K (vibrations below 60 cm^-1 counted as 60): 524.1 J/(mol K)
Rotational constants (GHz): 2.055, 0.188, 0.182

C=C[C@@H](CC(=O)O)C[C@H](C=C)c1ccc(N)cc1, C15H19NO2

Frequencies (harmonic, cm-1): 21, 32, 35, 42, 70, 80, 93, 108, 136, 171, 187, 212, 267, 268, 277, 309, 339, 350, 394, 412, 419, 459, 494, 519, 530, 544, 578, 638, 641, 651, 655, 666, 702, 740, 771, 828, 840, 847, 871, 899, 910, 930, 943, 946, 969, 974, 978, 1013, 1024, 1027, 1034, 1088, 1093, 1107, 1124, 1143, 1151, 1180, 1199, 1208, 1229, 1257, 1284, 1291, 1302, 1311, 1326, 1329, 1342, 1352, 1359, 1376, 1398, 1422, 1454, 1464, 1466, 1472, 1494, 1557, 1634, 1656, 1674, 1686, 1692, 1815, 3018, 3021, 3044, 3062, 3088, 3090, 3121, 3141, 3142, 3155, 3164, 3169, 3180, 3187, 3232, 3238, 3563, 3665, 3773
Zero-point energy: 195.6 kcal/mol
Entropy at 298.15 K (vibrations below 60 cm^-1 counted as 60): 581.1 J/(mol K)
Rotational constants (GHz): 0.489, 0.271, 0.251

F[C@@H]1CCCCCN1, C6H12FN

Frequencies (harmonic, cm-1): 107, 181, 256, 289, 318, 374, 407, 499, 506, 616, 676, 762, 838, 856, 892, 909, 927, 992, 1019, 1056, 1065, 1124, 1144, 1202, 1247, 1254, 1261, 1298, 1324, 1353, 1373, 1389, 1397, 1402, 1406, 1444, 1480, 1489, 1494, 1498, 1513, 1526, 3016, 3017, 3030, 3039, 3051, 3067, 3079, 3080, 3086, 3092, 3106, 3593
Zero-point energy: 113.5 kcal/mol
Entropy at 298.15 K (vibrations below 60 cm^-1 counted as 60): 353.3 J/(mol K)
Rotational constants (GHz): 3.134, 1.749, 1.300

CO[C@@](O)(Cc1ccncc1)c1ccc(N)cc1, C14H16N2O2

Frequencies (harmonic, cm-1): 31, 37, 49, 67, 83, 100, 154, 178, 210, 223, 245, 283, 308, 343, 370, 376, 387, 407, 417, 422, 489, 506, 516, 558, 596, 627, 648, 649, 678, 726, 743, 771, 818, 834, 838, 852, 857, 891, 901, 963, 977, 982, 984, 1004, 1009, 1035, 1043, 1089, 1093, 1102, 1111, 1144, 1175, 1188, 1195, 1213, 1221, 1236, 1241, 1247, 1283, 1307, 1316, 1336, 1354, 1371, 1417, 1446, 1465, 1475, 1478, 1497, 1524, 1531, 1560, 1608, 1634, 1648, 1657, 1675, 3033, 3068, 3106, 3124, 3149, 3169, 3171, 3172, 3173, 3188, 3188, 3207, 3218, 3569, 3672, 3780
Zero-point energy: 175.9 kcal/mol
Entropy at 298.15 K (vibrations below 60 cm^-1 counted as 60): 540.7 J/(mol K)
Rotational constants (GHz): 1.172, 0.199, 0.192